Geometry (calculated, gas phase, Å, at the energy minimum)

CC(C)(CCl)N1CC[C@@H](C(N)=O)C1, C9H17ClN2O

30
CC(C)(CCl)N1CC[C@@H](C(N)=O)C1 C9H17ClN2O
C -0.9901 1.9577 0.9651
H -1.5219 -1.2248 0.0417
C -1.9893 0.7910 0.7584
H -0.8809 -0.8328 1.6517
Cl 0.2953 -1.4133 -2.6945
H -1.1756 2.7510 0.2443
H 0.9454 -2.1214 1.5728
N 0.1243 0.1043 0.0154
C 2.4262 -0.0555 -0.7738
H 1.9855 -0.7294 1.8896
C 0.3969 1.3371 0.7557
N -2.1767 0.9438 -1.6564
C 1.2553 -0.8144 -0.1575
C -1.0784 -0.4346 0.6468
H 3.2005 -0.7594 -1.0781
C -2.8459 1.0023 -0.4782
H 2.1047 0.5055 -1.6488
C 1.7164 -1.4799 1.1477
H 2.8661 0.6325 -0.0542
H 0.8652 1.1321 1.7285
O -4.0391 1.2383 -0.4005
H 2.5990 -2.0917 0.9625
H -2.6854 0.6979 1.5869
H -2.7166 0.9834 -2.5013
H 1.0616 1.9864 0.1917
H -1.0841 2.3853 1.9604
H 1.6924 -2.6125 -1.2529
H -1.2224 0.6158 -1.6759
H 0.0292 -2.5386 -0.6619
C 0.8426 -1.9564 -1.0849

Rotational constants (GHz): 0.999, 0.533, 0.412

C#CO[C@@H]1C[C@@H](CO)NCCC[C@@H]1S, C10H17NO2S

31
C#CO[C@@H]1C[C@@H](CO)NCCC[C@@H]1S C10H17NO2S
N -0.3605 -1.7094 -0.2823
H 0.6146 -2.3170 1.5036
C -1.3537 0.5605 -0.2673
C 1.5472 0.3150 1.2042
H -1.8109 1.2875 0.4046
C -1.2955 -0.8136 0.4039
H 0.4409 0.3201 -1.3890
H 0.1637 3.6679 0.5222
H 2.3663 3.3183 -3.6515
H -0.9882 -0.7041 1.4471
C 1.0190 1.4557 0.3261
C 0.6844 2.6160 -2.3092
H 1.2640 -2.9522 -0.0084
H -2.2083 -3.2149 0.9735
H -3.3967 -0.6722 0.8089
H 2.4311 0.7078 1.7069
H 2.7921 -1.4101 0.9552
C 0.8447 -2.0605 0.4589
H 1.8684 1.8707 -0.2199
C 1.9197 -0.9769 0.4630
C -0.0072 1.0626 -0.7292
H -1.9789 0.4888 -1.1610
C 1.5899 2.9848 -3.0123
H 2.2222 -0.7563 -0.5628
H 0.8317 0.0913 1.9980
O -0.3012 2.2379 -1.5507
O -2.8071 -2.5323 1.2818
H -0.8261 -2.5456 -0.6022
C -2.6926 -1.4088 0.4269
H -2.9926 -1.6592 -0.5979
S 0.4196 2.7481 1.4591

Rotational constants (GHz): 0.829, 0.383, 0.370

C#CO[C@@H]1C[C@@H](CO)NCCC[C@H]1S, C10H17NO2S

31
C#CO[C@@H]1C[C@@H](CO)NCCC[C@H]1S C10H17NO2S
H -1.5972 -2.6015 0.6273
C 1.5096 0.4288 1.0325
H -0.4766 0.3553 -2.7132
H -0.0361 4.5813 2.2008
H -1.0895 0.6397 0.9893
H -0.6964 -2.1512 -1.6416
C 0.6098 3.1435 0.5753
C 1.4855 -1.0909 1.2455
H 3.1448 2.1629 0.7641
C 0.1243 -1.7142 1.5737
C 0.7150 0.9336 -0.1679
S 3.2803 0.8387 0.8802
H -0.0498 -3.3044 0.1585
H -1.8908 -0.8413 -4.0304
H 0.2627 -2.4984 2.3194
H -1.2773 1.6743 -0.3936
C -1.3378 -0.4063 -0.8979
H -2.3513 -0.6519 -0.5451
C -1.4562 0.0395 -2.3430
H 1.9053 -1.5747 0.3614
H -2.1430 0.8876 -2.3988
H 1.1249 0.9204 1.9295
H 2.1710 -1.2852 2.0712
N -0.4657 -1.5671 -0.8489
H 1.0990 0.4722 -1.0732
C 0.2636 3.8998 1.4466
O 1.0035 2.3559 -0.3812
C -0.5566 -2.3610 0.3670
H -0.5275 -0.9789 2.0447
C -0.8004 0.7530 -0.0528
O -1.9472 -1.0594 -3.0995

Rotational constants (GHz): 0.779, 0.448, 0.346